Calculated geometry (isolated molecules, Å, at the energy minimum)

19
C7H9FO2
C 1.15 1.99 -1.01
C -1.58 -2.59 -0.74
H -0.32 3.07 0.02
H 1.01 1.81 1.69
F -0.96 1.53 1.93
H 3.04 1.91 -2.25
O -0.56 -0.72 0.26
H 1.43 -0.29 0.58
C 2.16 1.94 -1.66
C -0.05 2.04 -0.18
C 0.47 -0.13 1.05
H -1.56 -2.10 -1.72
H -1.47 -3.66 -0.86
H -0.88 1.55 -0.68
C -0.45 -2.06 0.09
C 0.18 1.34 1.16
H -2.53 -2.35 -0.27
H 0.48 -0.59 2.04
O 0.45 -2.71 0.56
SMILES: C#CC[C@@H](F)COC(C)=O

17
C6H6F4O
F 3.00 1.27 -1.02
C -0.43 -1.89 2.36
C -0.69 -0.80 1.93
H -0.17 1.19 1.49
H -0.19 -2.85 2.75
C -1.01 0.51 1.36
C -1.34 0.40 -0.12
H 0.02 -1.13 -0.73
F 1.82 0.66 -2.72
H -1.87 0.93 1.87
F -1.73 1.66 -0.56
O 0.94 0.73 -0.68
H -2.18 -0.28 -0.27
F 2.45 -0.80 -1.28
H -0.46 0.01 -2.02
C 2.03 0.47 -1.41
C -0.20 -0.09 -0.97
SMILES: C#CC[C@@H](F)COC(F)(F)F

24
C11H11FO
C 0.86 0.54 -1.71
O -0.46 -0.55 0.02
C 0.73 -1.10 0.55
F -0.32 -3.08 1.30
H 1.28 1.64 4.28
C -1.55 0.72 -1.61
C 0.85 1.35 -2.85
H -1.43 -0.92 2.26
C 0.77 0.82 3.85
H 1.41 -0.31 0.87
C -0.33 1.84 -3.37
H -2.47 1.90 -3.13
H 1.80 0.17 -1.33
H -2.47 0.46 -1.11
C 0.37 -1.95 1.74
H -0.33 2.47 -4.25
H 1.79 1.59 -3.33
C 0.17 -0.11 3.36
H 1.29 -2.29 2.20
H 1.23 -1.72 -0.20
H -0.79 -1.97 3.53
C -1.54 1.52 -2.74
C -0.52 -1.25 2.76
C -0.35 0.23 -1.09
SMILES: C#CC[C@@H](F)COc1ccccc1

18
C6H9FOS
H 3.98 0.95 0.53
H -0.37 1.78 0.05
C -1.51 -2.09 1.53
H -0.52 -2.08 1.99
H 0.44 -0.58 0.41
H 0.88 2.24 -2.04
C 3.12 1.03 -0.08
H -1.56 -2.80 0.70
H -2.27 -2.32 2.27
F -1.41 1.28 -1.59
H 0.95 0.52 -2.39
C -0.44 -0.35 -0.19
C -0.33 1.05 -0.75
S -1.88 -0.44 0.92
O -1.58 0.50 2.02
C 2.14 1.13 -0.78
C 0.93 1.25 -1.59
H -0.57 -1.08 -0.99
SMILES: C#CC[C@@H](F)C[S@@](C)=O